Calculated enthalpies of isomers (gas phase, 298.15 K):

C8H10N2O2 (±0.5 kcal/mol):

isomer: ΔH relative to the lowest isomer listed (kcal/mol)
NCc1cccc(C[N+](=O)[O-])c1: 78.8
Nc1cccc(CC[N+](=O)[O-])c1: 71.3
NN(Cc1ccccc1)C(=O)O: 18.8
NCNC(=O)c1cccc(O)c1: 6.0
O=c1cc(C2CCC2)[nH]c(=O)[nH]1: 5.4
NCOC(=O)c1cccc(N)c1: 4.8
Nc1cccc(C(=O)NCO)c1: 3.1
N[C@H](O)NC(=O)c1ccccc1: 0.0

C13H16 (±0.2 kcal/mol):

c1ccc2c(c1)C[C@H]1CCCC[C@H]21: 1.0
c1ccc2c(c1)C[C@H]1CCCC[C@@H]21: 0.0

C8H10O (±0.19 kcal/mol):

C=C(C)/C=C\C=C/C=O: 7.7
C=C(C)/C=C\C=C\C=O: 4.4
C=C(C)/C=C/C=C\C=O: 2.7
C=C(C)/C=C/C=C/C=O: 0.0